Geometry (calculated, gas phase, Å, at the energy minimum)

43
C15H23ClNO2P
H -2.14 3.15 2.29
H -4.09 2.50 0.02
C 1.23 0.72 0.21
H -0.56 -4.59 -1.47
O 2.21 2.27 -3.26
C -3.10 2.47 0.48
H -2.07 4.07 -0.44
P -0.41 -1.29 1.42
C -3.12 3.20 1.81
H 1.43 -0.97 2.96
N -2.12 3.07 -0.45
C 1.44 1.95 -0.42
C 0.21 -5.99 -0.02
C 2.82 2.32 -0.89
H 3.57 1.94 -0.20
C 0.36 2.80 -0.66
Cl -1.58 -2.03 -1.23
H -3.85 2.76 2.48
H 1.32 2.03 -2.98
H 4.10 2.07 -2.61
H 0.48 -6.74 -0.76
C -0.91 2.40 -0.27
C 1.21 -1.70 2.19
C -0.05 0.31 0.61
H 0.93 -6.01 0.79
H -2.82 0.61 1.61
C -2.59 1.02 0.63
C -1.12 1.17 0.36
H 3.07 0.68 -2.25
C 0.16 -4.63 -0.66
H -3.04 0.38 -0.13
H 2.04 -1.74 1.48
C -0.21 -2.38 -0.07
H -0.77 -6.24 0.39
H 2.09 0.08 0.40
H 1.14 -4.34 -1.06
H 0.52 3.76 -1.14
O -0.22 -3.68 0.35
H 1.11 -2.68 2.66
H -3.38 4.25 1.68
H 0.69 -2.14 -0.65
C 3.10 1.77 -2.28
H 2.92 3.41 -0.92

Structure: CCO[C@@H](Cl)[P@@](C)c1cc(CCO)cc2c1C[C@@H](C)N2